**Calculated conformers (isolated molecules, atoms numbered as in the SMILES, hydrogens last, ±0.1 kcal/mol)**

C[C@@H](NO)Oc1cc(F)ccc1OCN(O)c1ncno1:

conformer: shape | ΔE (kcal/mol)
1: C1-C2-N3-O4 -162°; C2-N3-O4-H27 -119°; C1-C2-O5-C6 139°; C2-O5-C6-C7 19°; C11-C12-O13-C14 81°; hydrogen bond O4-H···N20 2.12 Å | 0.00
2: C1-C2-N3-O4 65°; C2-N3-O4-H27 -123°; C1-C2-O5-C6 65°; C2-O5-C6-C7 70°; C11-C12-O13-C14 87°; hydrogen bond O16-H···O4 2.04 Å | 1.80
3: C1-C2-N3-O4 180°; C2-N3-O4-H27 125°; C1-C2-O5-C6 120°; C2-O5-C6-C7 83°; C11-C12-O13-C14 79° | 3.67
4: C1-C2-N3-O4 -63°; C2-N3-O4-H27 -130°; C1-C2-O5-C6 165°; C2-O5-C6-C7 -2°; C11-C12-O13-C14 84° | 5.19
5: C1-C2-N3-O4 67°; C2-N3-O4-H27 -119°; C1-C2-O5-C6 73°; C2-O5-C6-C7 80°; C11-C12-O13-C14 107°; hydrogen bond O16-H···O4 1.87 Å | 5.83

C[C@@H](NO)[P@@](C)c1cn(C#CF)nc1N:

1: C1-C2-N3-O4 40°; C2-N3-O4-H21 113°; C1-C2-P5-C6 -180°; C2-P5-C7-C8 116°; N13-C14-N15-H26 145° | 0.00
2: C1-C2-N3-O4 -74°; C2-N3-O4-H21 126°; C1-C2-P5-C6 65°; C2-P5-C7-C8 -95°; N13-C14-N15-H26 -147° | 1.02
3: C1-C2-N3-O4 -69°; C2-N3-O4-H21 123°; C1-C2-P5-C6 -39°; C2-P5-C7-C8 -100°; N13-C14-N15-H26 -17° | 1.33
4: C1-C2-N3-O4 -74°; C2-N3-O4-H21 124°; C1-C2-P5-C6 80°; C2-P5-C7-C8 132°; N13-C14-N15-H26 -139° | 1.76

C[C@@H](NO)[P@](C)c1cn(C#CF)nc1N:

1: C1-C2-N3-O4 -70°; C2-N3-O4-H21 122°; C1-C2-P5-C6 68°; C2-P5-C7-C8 117°; N13-C14-N15-H26 -145° | 0.00
2: C1-C2-N3-O4 -160°; C2-N3-O4-H21 -103°; C1-C2-P5-C6 67°; C2-P5-C7-C8 116°; N13-C14-N15-H26 -13° | 0.43
3: C1-C2-N3-O4 -71°; C2-N3-O4-H21 124°; C1-C2-P5-C6 -70°; C2-P5-C7-C8 99°; N13-C14-N15-H26 147° | 0.86
4: C1-C2-N3-O4 43°; C2-N3-O4-H21 110°; C1-C2-P5-C6 49°; C2-P5-C7-C8 98°; N13-C14-N15-H26 147° | 0.95
5: C1-C2-N3-O4 -58°; C2-N3-O4-H21 -124°; C1-C2-P5-C6 164°; C2-P5-C7-C8 84°; N13-C14-N15-H26 22° | 1.42

C[C@@H](NO)S(=O)(=O)c1nccnc1/C=C/F:

1: C1-C2-N3-O4 -180°; C2-N3-O4-H22 126°; C1-C2-S5-O6 50°; C2-S5-C8-N9 -50°; N12-C13-C14-C15 -2° | 0.00
2: C1-C2-N3-O4 54°; C2-N3-O4-H22 55°; C1-C2-S5-O6 -80°; C2-S5-C8-N9 -1°; N12-C13-C14-C15 0°; hydrogen bond O4-H···O6 1.98 Å | 0.71
3: C1-C2-N3-O4 66°; C2-N3-O4-H22 -125°; C1-C2-S5-O6 63°; C2-S5-C8-N9 78°; N12-C13-C14-C15 3° | 1.42
4: C1-C2-N3-O4 -172°; C2-N3-O4-H22 124°; C1-C2-S5-O6 -70°; C2-S5-C8-N9 110°; N12-C13-C14-C15 -13° | 1.53

C[C@@H](NO)c1cc(C(F)(F)F)nc2nccnc12:

1: C1-C2-N3-O4 175°; C2-N3-O4-H24 125°; C1-C2-C5-C6 109°; C6-C7-C8-F9 8°; hydrogen bond N3-H···N17 2.24 Å | 0.00
2: C1-C2-N3-O4 -71°; C2-N3-O4-H24 127°; C1-C2-C5-C6 -92°; C6-C7-C8-F9 36° | 1.04
3: C1-C2-N3-O4 175°; C2-N3-O4-H24 123°; C1-C2-C5-C6 -102°; C6-C7-C8-F9 64° | 1.06
4: C1-C2-N3-O4 43°; C2-N3-O4-H24 142°; C1-C2-C5-C6 -105°; C6-C7-C8-F9 90° | 2.47
5: C1-C2-N3-O4 43°; C2-N3-O4-H24 140°; C1-C2-C5-C6 -106°; C6-C7-C8-F9 158° | 2.51

C[C@@H](NO)c1ccccc1CN[C@@H]1Cc2ccncc2C1:

1: C1-C2-N3-O4 -73°; C2-N3-O4-H27 124°; C1-C2-C5-C6 -34°; C9-C10-C11-N12 -111°; C10-C11-N12-C13 -165°; hydrogen bond N3-H···N12 2.19 Å | 0.00
2: C1-C2-N3-O4 -165°; C2-N3-O4-H27 -116°; C1-C2-C5-C6 -70°; C9-C10-C11-N12 111°; C10-C11-N12-C13 -176° | 0.22
3: C1-C2-N3-O4 -52°; C2-N3-O4-H27 -124°; C1-C2-C5-C6 -29°; C9-C10-C11-N12 -102°; C10-C11-N12-C13 66° | 0.91
4: C1-C2-N3-O4 -179°; C2-N3-O4-H27 128°; C1-C2-C5-C6 -54°; C9-C10-C11-N12 110°; C10-C11-N12-C13 -178° | 2.08
5: C1-C2-N3-O4 -72°; C2-N3-O4-H27 124°; C1-C2-C5-C6 118°; C9-C10-C11-N12 34°; C10-C11-N12-C13 75° | 2.54